# Geometry (calculated, isolated molecules, Å, at the energy minimum)

## C#C[C@H]1CNC[C@H]2C[C@H](C#CO)[C@@]23[C@@H]1C[C@H](CN)N3/C=N/O, C16H22N4O2

44
C#C[C@H]1CNC[C@H]2C[C@H](C#CO)[C@@]23[C@@H]1C[C@H](CN)N3/C=N/O
O 1.2407 -3.7327 -1.2930
H -2.2406 -0.9559 2.0600
H -2.2446 0.9681 0.9251
C 0.6913 -1.8431 -0.3100
H -3.3541 -1.5785 0.8420
H -0.3655 1.6569 2.2693
H -2.5905 -3.5344 1.6555
C 2.5909 1.3659 -0.7255
C 0.3570 -0.2182 2.9124
H -0.5523 2.3673 -0.0067
N 1.8751 2.5710 -1.1245
N -1.8119 -2.9186 1.4636
H -0.8029 -2.8642 2.8692
H 0.7721 -4.5130 -1.5927
C 1.8052 1.5681 1.7678
C 1.9396 0.7237 0.4866
C 0.4178 0.9352 2.0315
H 3.6094 1.6411 -0.4463
H -2.6274 0.8316 -0.7914
H 1.7179 2.6263 1.5302
H 1.7617 -1.6821 -0.3471
H 2.5590 1.4113 2.5339
N -0.0737 -0.8697 0.2411
C 0.1141 -1.3423 3.2850
H -1.7237 -1.3818 -0.9056
C -1.5236 -0.8706 0.0411
C -1.2463 1.3809 -2.7522
H 0.3399 0.2968 -1.9996
H 1.3476 2.1032 -3.1418
H -2.9598 1.5890 -4.2233
C -2.3063 -1.5608 1.1552
H -1.3157 -3.2958 0.6597
C -2.1579 1.4964 -3.5336
N 0.1842 -2.9338 -0.7678
H 2.6740 0.6456 -1.5514
H 0.3546 3.3087 -2.3160
C -0.1223 1.2731 -1.8217
C -1.8687 0.6266 -0.0409
C -0.5381 1.3283 -0.3359
C 0.4139 0.4716 0.5175
H 2.4606 -0.2005 0.7386
O -0.2178 -2.5518 3.6294
C 0.8945 2.3713 -2.1780
H 2.5227 3.2896 -1.4098

Rotational constants (GHz): 0.393, 0.255, 0.221

## C#C[C@H]1CNC[C@H]2C[C@@H](C#CO)[C@]23[C@@H]1C[C@H](CN)N3/C=N\O, C16H22N4O2

44
C#C[C@H]1CNC[C@H]2C[C@@H](C#CO)[C@]23[C@@H]1C[C@H](CN)N3/C=N\O
N 0.1144 -3.7939 1.1333
O -1.3193 0.1906 4.3760
C -0.0363 0.7794 -0.0062
H -1.1293 2.6998 -2.7636
H 2.4460 1.5296 -0.8617
C -1.0121 1.7356 -2.2504
C 1.0567 -0.0983 -0.5845
H 0.5038 2.4320 -1.0559
H 1.5885 2.2546 -2.8479
H -0.0482 -4.6770 0.6702
H -0.7534 3.8152 0.3820
C -2.2544 -0.0989 0.6791
H -1.9777 1.2284 -2.2556
C -0.7362 0.8533 3.4111
C 4.1637 -0.8894 -2.0128
H 1.8600 -0.4728 1.3988
C -0.5354 -2.7062 0.4078
H -2.7266 0.6210 0.0210
N -0.9312 -0.2785 0.4656
H -0.2845 -3.8724 2.0603
C -0.9093 2.7391 0.3838
C -0.0937 -1.3797 1.0104
H -0.2150 -2.7464 -0.6352
H -3.2728 -1.9767 2.7750
H -1.9121 2.5153 0.7373
H -0.1845 -1.4312 2.0930
O -2.4995 -1.5012 2.4615
H -1.8649 -0.4826 3.9234
N -0.0305 0.8525 -2.9030
N -3.1135 -0.6284 1.4855
H -1.6276 -2.7564 0.4201
C 2.0772 0.6625 -1.4175
H 1.1296 2.3325 1.1035
C 1.3905 1.1797 -2.7573
H -0.2488 0.7426 -3.8809
C -0.2064 1.4146 2.4850
C 0.1440 1.8683 1.1535
H 1.9166 -1.9007 0.3496
H 0.5292 -0.7141 -1.3154
C 1.3501 -1.0057 0.5954
C -0.4662 1.9624 -0.8663
H 4.9909 -1.5122 -2.2467
C 3.2294 -0.1794 -1.7345
H 1.8990 0.6928 -3.5863

Rotational constants (GHz): 0.419, 0.247, 0.207

## C=C[C@H](N/C=C/C)C(C)=O, C8H13NO

23
C=C[C@H](N/C=C/C)C(C)=O
H -3.5833 1.5345 -1.5982
H 2.8224 -3.1191 0.5022
H -0.9807 -0.3146 0.2367
O -1.6028 0.3550 -2.6338
H 0.6521 2.2036 -0.4173
C 2.3550 -2.5306 1.2912
C -0.5008 0.3348 -0.5145
C 1.2936 -1.3220 -0.6063
H 1.8224 -3.2189 1.9488
C -0.1638 1.8145 1.4812
H 3.1498 -2.0726 1.8822
H 0.1993 -0.6161 -2.1738
C -2.7247 1.5898 -0.9369
H -2.3793 2.6219 -0.8774
C 1.4360 -1.4990 0.7135
H 0.9040 -0.8596 1.4062
H 1.8570 -1.9425 -1.2933
H -2.9938 1.2852 0.0731
C -1.6187 0.7328 -1.4838
H -0.7454 1.1469 2.1048
H 0.2422 2.7006 1.9464
N 0.5117 -0.3692 -1.2468
C 0.0478 1.5446 0.1957

Rotational constants (GHz): 2.106, 0.772, 0.613

## C=C[C@H](N/C=C\C)C(C)=O, C8H13NO

23
C=C[C@H](N/C=C\C)C(C)=O
C 2.5258 -1.0917 0.0493
O -0.2088 2.0989 -1.3427
H 2.8518 1.9072 -0.5784
C -1.0819 -0.9977 1.0408
H -1.3315 0.5220 -0.3134
H -3.7040 -2.2034 -0.6145
H 2.0223 3.1235 0.3836
H 0.9794 -0.9110 -1.3641
C -3.2829 -1.3205 -0.1355
C 0.7147 1.7919 -0.6231
C 1.4075 -0.5542 -0.4333
H -2.3359 -2.5972 1.4154
H -4.1031 -0.7998 0.3627
H 2.9500 -0.7545 0.9866
C 1.9932 2.5765 -0.5600
H 1.1202 0.7644 1.2095
N -0.7604 0.2274 0.4653
H -0.3517 -1.3539 1.7564
C 0.6329 0.5440 0.2543
H -2.9170 -0.6649 -0.9266
H 3.0408 -1.8845 -0.4731
H 2.0388 3.2790 -1.3857
C -2.2004 -1.7014 0.8263

Rotational constants (GHz): 1.950, 0.803, 0.625